Geometry and vibrations (computed, isolated molecules, Å, at the energy minimum):

**COC(=O)[C@@H]1[C@H](/C=C(/F)C(N)=O)S[C@H](Cc2ccn[nH]2)O[C@@H]1C, C14H18FN3O4S**

Vibrational wavenumbers, cm⁻¹: 25, 30, 34, 53, 64, 69, 85, 96, 100, 116, 147, 160, 176, 199, 200, 215, 240, 249, 265, 276, 284, 305, 320, 336, 369, 372, 379, 417, 459, 489, 547, 549, 555, 585, 611, 617, 620, 643, 674, 722, 723, 752, 782, 785, 794, 797, 831, 868, 885, 887, 898, 939, 950, 982, 1003, 1008, 1031, 1046, 1058, 1072, 1098, 1103, 1134, 1137, 1152, 1174, 1184, 1193, 1209, 1226, 1240, 1246, 1269, 1282, 1285, 1305, 1318, 1323, 1337, 1355, 1367, 1385, 1400, 1417, 1425, 1436, 1459, 1472, 1486, 1492, 1495, 1505, 1508, 1514, 1614, 1617, 1717, 1754, 1778, 2981, 3002, 3046, 3054, 3065, 3069, 3095, 3108, 3132, 3152, 3158, 3184, 3186, 3250, 3268, 3614, 3617, 3755
Zero-point energy: 202.8 kcal/mol
Entropy at 298.15 K (vibrations below 60 cm^-1 counted as 60): 662.9 J/(mol K)
Rotational constants (GHz): 0.448, 0.149, 0.145

41
C14H18FN3O4S
C -0.355 2.817 -1.123
H 0.568 -3.991 -3.557
H 3.241 -3.358 -3.647
F -0.734 -0.668 4.936
H -0.534 3.601 -0.387
H 0.295 -1.280 2.754
O 1.882 0.869 -0.341
O -2.710 1.376 2.879
C -1.010 -1.591 -2.596
C 1.043 -3.059 -3.305
H 0.709 2.772 -1.339
H 3.472 -0.279 0.340
C -1.237 -0.730 -1.365
H -1.440 -1.052 -3.444
C 1.257 0.928 0.840
H -3.533 1.556 5.235
H -2.394 0.404 5.869
H 3.623 0.450 -1.278
H -0.888 3.071 -2.037
C -0.854 1.493 -0.592
C 0.428 -1.908 -2.855
O -0.635 0.519 -1.608
C 2.413 -2.737 -3.351
N 2.638 -1.487 -2.956
H -0.517 1.869 1.473
H -2.011 -0.006 1.223
H -2.310 -0.586 -1.193
H -1.937 1.563 -0.420
H 1.304 -0.099 -2.249
C 3.297 0.611 -0.257
S -0.570 -1.569 0.110
N -2.795 0.893 5.092
C -2.290 0.762 3.847
N 1.415 -1.003 -2.680
C -0.251 1.090 0.755
C -1.161 -0.203 3.738
H 3.801 1.460 0.197
C -0.940 -0.199 1.248
O 1.833 0.838 1.896
H -1.561 -2.524 -2.484
C -0.548 -0.612 2.631

**COC(=O)[C@@H]1[C@H](C)O[C@@H](Cc2ccn[nH]2)S[C@H]1/C=C(/F)C(N)=O, C14H18FN3O4S**

Vibrational wavenumbers, cm⁻¹: 15, 18, 23, 36, 43, 54, 62, 78, 86, 107, 123, 156, 162, 184, 207, 224, 228, 237, 244, 251, 292, 309, 323, 339, 364, 376, 385, 408, 437, 474, 483, 508, 531, 553, 592, 605, 652, 669, 689, 703, 716, 755, 780, 787, 798, 805, 828, 846, 882, 895, 903, 935, 954, 978, 1000, 1022, 1038, 1046, 1057, 1096, 1098, 1113, 1134, 1146, 1151, 1174, 1179, 1185, 1192, 1213, 1220, 1238, 1249, 1262, 1271, 1305, 1312, 1336, 1357, 1366, 1370, 1392, 1401, 1402, 1424, 1429, 1452, 1478, 1478, 1496, 1499, 1508, 1508, 1509, 1611, 1616, 1728, 1766, 1791, 3036, 3049, 3054, 3062, 3066, 3092, 3112, 3124, 3134, 3141, 3148, 3163, 3182, 3253, 3276, 3618, 3673, 3760
Zero-point energy: 202.5 kcal/mol
Entropy at 298.15 K (vibrations below 60 cm^-1 counted as 60): 679.2 J/(mol K)
Rotational constants (GHz): 0.364, 0.135, 0.112

41
C14H18FN3O4S
H 0.220 -1.067 1.129
S -1.000 -1.668 -0.854
H -5.079 0.930 -0.290
H 5.259 1.652 -0.579
H 1.953 -4.864 3.216
N 1.306 -4.145 3.477
N -4.599 1.627 -0.828
C -1.587 0.051 -0.894
H -3.519 -0.675 -1.458
O -0.639 0.917 -1.454
C -4.224 3.540 -1.623
H 1.751 -2.942 -0.771
O 3.457 0.749 -0.529
N -5.051 2.893 -0.808
H -2.444 2.928 -2.840
C 1.272 -2.622 0.149
C 2.594 0.038 0.216
C 0.509 -1.341 0.119
C -2.839 0.126 -1.754
H -2.547 -0.052 -2.788
O 0.085 -2.340 2.864
C 4.676 1.092 0.143
H -1.819 0.344 0.134
C -3.245 2.687 -2.165
H -4.365 4.594 -1.789
H 5.202 0.191 0.449
C 0.544 1.099 -0.682
C 0.864 -3.232 2.584
C 1.411 -3.416 1.206
H 1.587 -0.542 -1.565
C 0.270 1.782 0.650
H 4.464 1.696 1.021
H -0.376 2.642 0.482
H 1.206 2.132 1.084
F 2.153 -4.542 1.074
O 2.817 -0.300 1.349
H 1.149 1.764 -1.295
H 0.984 -4.068 4.423
H -0.199 1.126 1.380
C -3.520 1.447 -1.629
C 1.319 -0.231 -0.552